## Conformers, computed (gas phase, atoms numbered as in the SMILES, hydrogens last, ±0.4 kJ/mol)

### CC(=O)Oc1nnc(/C=N/O)c(Cl)n1

conformer	shape	ΔE (kJ/mol)
1	C1-C2-O4-C5 -180°; C2-O4-C5-N6 -93°; N7-C8-C9-N10 -180°; C9-N10-O11-H19 180°	0.00
2	C1-C2-O4-C5 -177°; C2-O4-C5-N6 -107°; N7-C8-C9-N10 -27°; C9-N10-O11-H19 179°	5.23
3	C1-C2-O4-C5 180°; C2-O4-C5-N6 -92°; N7-C8-C9-N10 0°; C9-N10-O11-H19 180°	5.95
4	C1-C2-O4-C5 -39°; C2-O4-C5-N6 -29°; N7-C8-C9-N10 178°; C9-N10-O11-H19 -180°	13.82
5	C1-C2-O4-C5 33°; C2-O4-C5-N6 -147°; N7-C8-C9-N10 178°; C9-N10-O11-H19 180°	16.79

### CC(=O)Oc1nnsn1

conformer	shape	ΔE (kJ/mol)
1	C1-C2-O4-C5 -177°; C2-O4-C5-N6 85°	0.00
2	C1-C2-O4-C5 -178°; C2-O4-C5-N6 89°	2.18
3	C1-C2-O4-C5 -14°; C2-O4-C5-N6 -60°	16.17

### CC(=O)Oc1scc2ccc(S)cc12

conformer	shape	ΔE (kJ/mol)
1	C1-C2-O4-C5 -178°; C2-O4-C5-S6 -95°; C10-C11-S12-H21 38°	0.00
2	C1-C2-O4-C5 -180°; C2-O4-C5-S6 -99°; C10-C11-S12-H21 179°	0.02
3	C1-C2-O4-C5 -179°; C2-O4-C5-S6 -84°; C10-C11-S12-H21 -37°	0.12
4	C1-C2-O4-C5 2°; C2-O4-C5-S6 -100°; C10-C11-S12-H21 -33°	11.79
5	C1-C2-O4-C5 3°; C2-O4-C5-S6 -100°; C10-C11-S12-H21 33°	11.83

### CC(=O)S/C(=N\OCCO)n1nnnc1[N+](=O)[O-]

conformer	shape	ΔE (kJ/mol)
1	C1-C2-S4-C5 -172°; C2-S4-C5-N6 -147°; C5-N6-O7-C8 172°; N6-O7-C8-C9 -61°; O7-C8-C9-O10 -58°	0.00
2	C1-C2-S4-C5 -171°; C2-S4-C5-N6 -163°; C5-N6-O7-C8 -179°; N6-O7-C8-C9 76°; O7-C8-C9-O10 63°	3.28
3	C1-C2-S4-C5 -171°; C2-S4-C5-N6 -145°; C5-N6-O7-C8 170°; N6-O7-C8-C9 -76°; O7-C8-C9-O10 -179°	8.38
4	C1-C2-S4-C5 179°; C2-S4-C5-N6 -131°; C5-N6-O7-C8 158°; N6-O7-C8-C9 -97°; O7-C8-C9-O10 54°; hydrogen bond O10-H···O18 2.23 Å	10.47
5	C1-C2-S4-C5 -170°; C2-S4-C5-N6 -117°; C5-N6-O7-C8 -171°; N6-O7-C8-C9 85°; O7-C8-C9-O10 -57°	11.08